Electron affinities of radicals, calculated (gas phase, 298.15 K, machine-learned potential, ±0.019 eV):

{"radical": "[NH]Nc1cn[nH]n1", "anion": "[NH-]Nc1cn[nH]n1", "electron_affinity_ev": 0.592}
{"radical": "N[N]c1cn[nH]n1", "anion": "N[N-]c1cn[nH]n1", "electron_affinity_ev": 1.031}
{"radical": "CC(C)CC[S]", "anion": "CC(C)CC[S-]", "electron_affinity_ev": 2.059}
{"radical": "NNC1=N[N]N=C1", "anion": "NNc1cn[n-]n1", "electron_affinity_ev": 2.773}